# Calculated enthalpies of homolysis (isolated molecules, 298.15 K, machine-learned potential, ±1.8 kJ/mol)

## ONc1cncnn1

bond: radicals formed | enthalpy of homolysis (kJ/mol)
C-H: ONc1cn[c]nn1 + [H] | 467
C-H: ONc1[c]ncnn1 + [H] | 441
C-N: [NH]O + [c]1cncnn1 | 357
N-H: O[N]c1cncnn1 + [H] | 325
O-H: [O]Nc1cncnn1 + [H] | 311
N-O: [OH] + [NH]c1cncnn1 | 228

## ONc1cncs1

C-H: ONc1[c]ncs1 + [H] | 480
C-H: ONc1cn[c]s1 + [H] | 463
C-N: [NH]O + [c]1cncs1 | 359
O-H: [O]Nc1cncs1 + [H] | 303
N-H: O[N]c1cncs1 + [H] | 289
N-O: [OH] + [NH]c1cncs1 | 176

## ONc1cnnc2c1CCC1(C(F)F)CCCSC21

C-F: ONc1cnnc2c1CCC1([CH]F)CCCSC21 + [F] | 502
C-H: ONc1[c]nnc2c1CCC1(C(F)F)CCCSC21 + [H] | 458
C-H: ONc1cnnc2c1CCC1([C](F)F)CCCSC21 + [H] | 419
C-H: ONc1cnnc2c1CCC1(C(F)F)[CH]CCSC21 + [H] | 416
C-H: ONc1cnnc2c1CCC1(C(F)F)C[CH]CSC21 + [H] | 409
C-H: ONc1cnnc2c1C[CH]C1(C(F)F)CCCSC21 + [H] | 408
C-H: ONc1cnnc2c1CCC1(C(F)F)CC[CH]SC21 + [H] | 395
C-C: ONc1cnnc2c1CC[C]1CCCSC12 + F[CH]F | 374
C-H: ONc1cnnc2c1[CH]CC1(C(F)F)CCCSC21 + [H] | 356
C-N: [NH]O + FC(F)C12CCCSC1c1nnc[c]c1CC2 | 354
C-H: ONc1cnnc2c1CCC1(C(F)F)CCCS[C]21 + [H] | 347
N-H: O[N]c1cnnc2c1CCC1(C(F)F)CCCSC21 + [H] | 321
O-H: [O]Nc1cnnc2c1CCC1(C(F)F)CCCSC21 + [H] | 313
N-O: [OH] + [NH]c1cnnc2c1CCC1(C(F)F)CCCSC21 | 223

## ONc1cnon1

C-H: ONc1[c]non1 + [H] | 502
C-N: [NH]O + [c]1cnon1 | 378
N-H: O[N]c1cnon1 + [H] | 330
O-H: [O]Nc1cnon1 + [H] | 316
N-O: [OH] + [NH]c1cnon1 | 218

## ONc1cnsn1

C-H: ONc1[c]nsn1 + [H] | 476
C-N: [NH]O + [c]1cnsn1 | 363
N-H: O[N]c1cnsn1 + [H] | 322
O-H: [O]Nc1cnsn1 + [H] | 311
N-O: [OH] + [NH]c1cnsn1 | 213

## ONc1cocn1

C-H: ONc1[c]ocn1 + [H] | 502
C-H: ONc1co[c]n1 + [H] | 498
C-N: [NH]O + [c]1cocn1 | 379
N-H: O[N]c1cocn1 + [H] | 316
O-H: [O]Nc1cocn1 + [H] | 306
N-O: [OH] + [NH]c1cocn1 | 197